**Electron affinities of radicals (computed, gas phase, 298.15 K, from a machine-learned potential, ±0.02 eV)**

radical: anion, electron affinity (eV)
[CH2]C(=O)CC(=O)C=CCCO: [CH2-]C(=O)CC(=O)C=CCCO, 2.711
CC(=O)[CH]C(=O)C=CCCO: CC(=O)[CH-]C(=O)C=CCCO, 3.269
CC(=O)CC(=O)C=CCC[O]: CC(=O)CC(=O)C=CCC[O-], 2.407
[CH2]C(=O)CC(=O)C=CCCc1ccccc1: [CH2-]C(=O)CC(=O)C=CCCc1ccccc1, 2.496
CC(=O)[CH]C(=O)C=CCCc1ccccc1: CC(=O)[CH-]C(=O)C=CCCc1ccccc1, 2.932